Computed heats of reaction (isolated molecules, 298.15 K, machine-learned potential, ±0.8 kcal/mol)

{"reaction": "CN(C)c1nc2cc(Cl)c(Cl)cc2[nH]1 + Cl = CN(C)c1nc2ccc(Cl)cc2[nH]1 + ClCl", "reaction_enthalpy_kcal_per_mol": 26.9, "gibbs_energy_of_reaction_kcal_per_mol": 26.4}
{"reaction": "CN(C)c1nc2c(Cl)cc(Cl)cc2[nH]1 + Cl = CN(C)c1nc2ccc(Cl)cc2[nH]1 + ClCl", "reaction_enthalpy_kcal_per_mol": 28.2, "gibbs_energy_of_reaction_kcal_per_mol": 27.7}
{"reaction": "CN(C)c1nc2ccc(F)c(Cl)c2[nH]1 + Cl = CN(C)c1nc2ccc(F)cc2[nH]1 + ClCl", "reaction_enthalpy_kcal_per_mol": 27.8, "gibbs_energy_of_reaction_kcal_per_mol": 27.3}
{"reaction": "CN(C)c1nc2ccc(F)c([N+](=O)[O-])c2[nH]1 + O = CN(C)c1nc2ccc(F)cc2[nH]1 + O[N+](=O)[O-]", "reaction_enthalpy_kcal_per_mol": 27.9, "gibbs_energy_of_reaction_kcal_per_mol": 26.3}
{"reaction": "CN(C)c1nc2cc([N+](=O)[O-])c(S(C)(=O)=O)cc2[nH]1 + O = CN(C)c1nc2ccc(S(C)(=O)=O)cc2[nH]1 + O[N+](=O)[O-]", "reaction_enthalpy_kcal_per_mol": 24.0, "gibbs_energy_of_reaction_kcal_per_mol": 22.2}
{"reaction": "CN(C)c1nc2cc(Cl)c(S(C)(=O)=O)cc2[nH]1 + Cl = CN(C)c1nc2ccc(S(C)(=O)=O)cc2[nH]1 + ClCl", "reaction_enthalpy_kcal_per_mol": 25.4, "gibbs_energy_of_reaction_kcal_per_mol": 24.6}
{"reaction": "CN(C)c1nc2c(Cl)cc(S)cc2[nH]1 + Cl = CN(C)c1nc2ccc(S)cc2[nH]1 + ClCl", "reaction_enthalpy_kcal_per_mol": 28.5, "gibbs_energy_of_reaction_kcal_per_mol": 28.1}
{"reaction": "CN(C)c1nc2ccc(S)c([N+](=O)[O-])c2[nH]1 + O = CN(C)c1nc2ccc(S)cc2[nH]1 + O[N+](=O)[O-]", "reaction_enthalpy_kcal_per_mol": 31.2, "gibbs_energy_of_reaction_kcal_per_mol": 28.7}